**Effects of one substituent, calculated (gas phase, 298.15 K, from a machine-learned potential, ±1.8 kJ/mol)**

Deprotonation enthalpy

substituent	molecule	product	deprotonation enthalpy (kJ/mol)
silyl	N#CC(O)C[SiH3]	N#C[C-](O)C[SiH3]	1551
hydroxymethyl	N#CC(O)CCO	N#C[C-](O)CCO	1547
4-chlorophenyl	N#CC(O)Cc1ccc(Cl)cc1	N#C[C-](O)Cc1ccc(Cl)cc1	1540
difluoromethyl	N#CC(O)CC(F)F	N#C[C-](O)CC(F)F	1535
ethynyl	C#CCC(O)C#N	C#CC[C-](O)C#N	1551
isopropenyl	C=C(C)CC(O)C#N	C=C(C)C[C-](O)C#N	1556
hydroxy	N#CC(O)CO	N#C[C-](O)CO	1538
amino	N#CC(O)CN	N#C[C-](O)CN	1562
2-thienyl	N#CC(O)Cc1cccs1	N#C[C-](O)Cc1cccs1	1541
isopropyl	CC(C)CC(O)C#N	CC(C)C[C-](O)C#N	1563
allyl	C=CCCC(O)C#N	C=CCC[C-](O)C#N	1566
methoxycarbonyl	COC(=O)CC(O)C#N	COC(=O)C[C-](O)C#N	1547
dimethylphosphino	CP(C)CC(O)C#N	CP(C)C[C-](O)C#N	1550
2-oxopropyl	CC(=O)CCC(O)C#N	CC(=O)CC[C-](O)C#N	1555
4-aminophenyl	N#CC(O)Cc1ccc(N)cc1	N#C[C-](O)Cc1ccc(N)cc1	1565
carbamoyl	N#CC(O)CC(N)=O	N#C[C-](O)CC(N)=O	1536
dihydroxyboryl	N#CC(O)CB(O)O	N#C[C-](O)CB(O)O	1540
4-nitrophenyl	N#CC(O)Cc1ccc([N+](=O)[O-])cc1	N#C[C-](O)Cc1ccc([N+](=O)[O-])cc1	1508
aminomethyl	N#CC(O)CCN	N#C[C-](O)CCN	1573
4-cyanophenyl	N#Cc1ccc(CC(O)C#N)cc1	N#Cc1ccc(C[C-](O)C#N)cc1	1516
H	CC(O)C#N	C[C-](O)C#N	1578
methoxymethyl	COCCC(O)C#N	COCC[C-](O)C#N	1572
methylsulfonyl	CS(=O)(=O)CC(O)C#N	CS(=O)(=O)C[C-](O)C#N	1482
chloromethyl	N#CC(O)CCCl	N#C[C-](O)CCCl	1536
trimethylsilyl	C[Si](C)(C)CC(O)C#N	C[Si](C)(C)C[C-](O)C#N	1561
2-hydroxyethyl	N#CC(O)CCCO	N#C[C-](O)CCCO	1566
cyclobutyl	N#CC(O)CC1CCC1	N#C[C-](O)CC1CCC1	1565
cyanomethyl	N#CCCC(O)C#N	N#CCC[C-](O)C#N	1519
propynyl	CC#CCC(O)C#N	CC#CC[C-](O)C#N	1563
phenyl	N#CC(O)Cc1ccccc1	N#C[C-](O)Cc1ccccc1	1555
formyl	N#CC(O)CC=O	N#C[C-](O)CC=O	1533
trifluoromethyl	N#CC(O)CC(F)(F)F	N#C[C-](O)CC(F)(F)F	1512
4-fluorophenyl	N#CC(O)Cc1ccc(F)cc1	N#C[C-](O)Cc1ccc(F)cc1	1545
4-methoxyphenyl	COc1ccc(CC(O)C#N)cc1	COc1ccc(C[C-](O)C#N)cc1	1561
carboxymethyl	N#CC(O)CCC(=O)O	N#C[C-](O)CCC(=O)O	1520
methoxy	COCC(O)C#N	COC[C-](O)C#N	1542
4-(trifluoromethyl)phenyl	N#CC(O)Cc1ccc(C(F)(F)F)cc1	N#C[C-](O)Cc1ccc(C(F)(F)F)cc1	1528
acetyl	CC(=O)CC(O)C#N	CC(=O)C[C-](O)C#N	1537
fluoro	N#CC(O)CF	N#C[C-](O)CF	1502
benzyl	N#CC(O)CCc1ccccc1	N#C[C-](O)CCc1ccccc1	1561

Exchange of bromine for amino with N

substituent	molecule	product	reaction enthalpy (kJ/mol)
aminomethyl	NCCC(Br)C(=O)O	NCCC(N)C(=O)O + Br	3
silyl	O=C(O)C(Br)C[SiH3]	NC(C[SiH3])C(=O)O + Br	0
phenyl	O=C(O)C(Br)Cc1ccccc1	NC(Cc1ccccc1)C(=O)O + Br	2
4-fluorophenyl	O=C(O)C(Br)Cc1ccc(F)cc1	NC(Cc1ccc(F)cc1)C(=O)O + Br	2
mercapto	O=C(O)C(Br)CS	NC(CS)C(=O)O + Br	-3
H	CC(Br)C(=O)O	CC(N)C(=O)O + Br	5

Imine formation with methylamine with CN

substituent	molecule	product	reaction enthalpy (kJ/mol)
bromo	O=CCC(O)Br	CN=CCC(O)Br + O	-33
phenyl	O=CCC(O)c1ccccc1	CN=CCC(O)c1ccccc1 + O	-27
cyano	N#CC(O)CC=O	CN=CCC(O)C#N + O	-34
methylthio	CSC(O)CC=O	CN=CCC(O)SC + O	-28
trifluoromethoxy	O=CCC(O)OC(F)(F)F	CN=CCC(O)OC(F)(F)F + O	-24
H	O=CCCO	CN=CCCO + O	-25
fluoro	O=CCC(O)F	CN=CCC(O)F + O	-30
fluoromethyl	O=CCC(O)CF	CN=CCC(O)CF + O	-27
allyl	C=CCC(O)CC=O	C=CCC(O)CC=NC + O	-25
nitro	O=CCC(O)[N+](=O)[O-]	CN=CCC(O)[N+](=O)[O-] + O	-35
carboxymethyl	O=CCC(O)CC(=O)O	CN=CCC(O)CC(=O)O + O	-26
4-(trifluoromethyl)phenyl	O=CCC(O)c1ccc(C(F)(F)F)cc1	CN=CCC(O)c1ccc(C(F)(F)F)cc1 + O	-29
methoxymethyl	COCC(O)CC=O	CN=CCC(O)COC + O	-20
4-aminophenyl	Nc1ccc(C(O)CC=O)cc1	CN=CCC(O)c1ccc(N)cc1 + O	-26
4-chlorophenyl	O=CCC(O)c1ccc(Cl)cc1	CN=CCC(O)c1ccc(Cl)cc1 + O	-28
difluoromethyl	O=CCC(O)C(F)F	CN=CCC(O)C(F)F + O	-28
2-hydroxyethyl	O=CCC(O)CCO	CN=CCC(O)CCO + O	-11
4-cyanophenyl	N#Cc1ccc(C(O)CC=O)cc1	CN=CCC(O)c1ccc(C#N)cc1 + O	-29
trifluoromethyl	O=CCC(O)C(F)(F)F	CN=CCC(O)C(F)(F)F + O	-30
dimethylphosphino	CP(C)C(O)CC=O	CN=CCC(O)P(C)C + O	-18
cyclobutyl	O=CCC(O)C1CCC1	CN=CCC(O)C1CCC1 + O	-25
4-methylphenyl	Cc1ccc(C(O)CC=O)cc1	CN=CCC(O)c1ccc(C)cc1 + O	-27
4-pyridyl	O=CCC(O)c1ccncc1	CN=CCC(O)c1ccncc1 + O	-28
silyl	O=CCC(O)[SiH3]	CN=CCC(O)[SiH3] + O	-26
4-fluorophenyl	O=CCC(O)c1ccc(F)cc1	CN=CCC(O)c1ccc(F)cc1 + O	-27
2-thienyl	O=CCC(O)c1cccs1	CN=CCC(O)c1cccs1 + O	-27
dimethylamino	CN(C)C(O)CC=O	CN=CCC(O)N(C)C + O	-16
propargyl	C#CCC(O)CC=O	C#CCC(O)CC=NC + O	-13
hydroxymethyl	O=CCC(O)CO	CN=CCC(O)CO + O	-27
benzyl	O=CCC(O)Cc1ccccc1	CN=CCC(O)Cc1ccccc1 + O	-24
trimethylsilyl	C[Si](C)(C)C(O)CC=O	CN=CCC(O)[Si](C)(C)C + O	-17
ethynyl	C#CC(O)CC=O	C#CC(O)CC=NC + O	-28
carbamoyl	NC(=O)C(O)CC=O	CN=CCC(O)C(N)=O + O	-26
4-nitrophenyl	O=CCC(O)c1ccc([N+](=O)[O-])cc1	CN=CCC(O)c1ccc([N+](=O)[O-])cc1 + O	-29
chloromethyl	O=CCC(O)CCl	CN=CCC(O)CCl + O	-27
methoxy	COC(O)CC=O	CN=CCC(O)OC + O	-26
carboxy	O=CCC(O)C(=O)O	CN=CCC(O)C(=O)O + O	-31
chloro	O=CCC(O)Cl	CN=CCC(O)Cl + O	-32
hydroxy	O=CCC(O)O	CN=CCC(O)O + O	-27
2-furyl	O=CCC(O)c1ccco1	CN=CCC(O)c1ccco1 + O	-27